Bond dissociation enthalpy by substituent (calculated, gas phase, 298.15 K, ±0.5 kcal/mol)

substituent,molecule,product,bond dissociation enthalpy (kcal/mol)
chloro,COc1cccc(OCCl)c1,COc1c[c]cc(OCCl)c1 + [H],112.7
formyl,COc1cccc(OCC=O)c1,COc1c[c]cc(OCC=O)c1 + [H],112.8
amino,COc1cccc(OCN)c1,COc1c[c]cc(OCN)c1 + [H],112.4
dimethylamino,COc1cccc(OCN(C)C)c1,COc1c[c]cc(OCN(C)C)c1 + [H],112.3
acetamido,COc1cccc(OCNC(C)=O)c1,COc1c[c]cc(OCNC(C)=O)c1 + [H],112.6
methyl,CCOc1cccc(OC)c1,CCOc1c[c]cc(OC)c1 + [H],112.4
mercapto,COc1cccc(OCS)c1,COc1c[c]cc(OCS)c1 + [H],112.6
isopropyl,COc1cccc(OCC(C)C)c1,COc1c[c]cc(OCC(C)C)c1 + [H],112.4
acetoxy,COc1cccc(OCOC(C)=O)c1,COc1c[c]cc(OCOC(C)=O)c1 + [H],112.6
methylsulfonyl,COc1cccc(OCS(C)(=O)=O)c1,COc1c[c]cc(OCS(C)(=O)=O)c1 + [H],112.8
acetyl,COc1cccc(OCC(C)=O)c1,COc1c[c]cc(OCC(C)=O)c1 + [H],112.7
vinyl,C=CCOc1cccc(OC)c1,C=CCOc1c[c]cc(OC)c1 + [H],112.5
cyclopropyl,COc1cccc(OCC2CC2)c1,COc1c[c]cc(OCC2CC2)c1 + [H],112.4
cyano,COc1cccc(OCC#N)c1,COc1c[c]cc(OCC#N)c1 + [H],112.8
fluoro,COc1cccc(OCF)c1,COc1c[c]cc(OCF)c1 + [H],112.7
hydroxy,COc1cccc(OCO)c1,COc1c[c]cc(OCO)c1 + [H],112.5
nitro,COc1cccc(OC[N+](=O)[O-])c1,COc1c[c]cc(OC[N+](=O)[O-])c1 + [H],113.0
methoxycarbonyl,COC(=O)COc1cccc(OC)c1,COC(=O)COc1c[c]cc(OC)c1 + [H],112.6
methylthio,COc1cccc(OCSC)c1,COc1c[c]cc(OCSC)c1 + [H],112.5
ethyl,CCCOc1cccc(OC)c1,CCCOc1c[c]cc(OC)c1 + [H],112.4
hydroxymethyl,COc1cccc(OCCO)c1,COc1c[c]cc(OCCO)c1 + [H],112.5
carbamoyl,COc1cccc(OCC(N)=O)c1,COc1c[c]cc(OCC(N)=O)c1 + [H],112.6
methoxy,COCOc1cccc(OC)c1,COCOc1c[c]cc(OC)c1 + [H],112.5
bromo,COc1cccc(OCBr)c1,COc1c[c]cc(OCBr)c1 + [H],112.8
ethynyl,C#CCOc1cccc(OC)c1,C#CCOc1c[c]cc(OC)c1 + [H],112.5
aminomethyl,COc1cccc(OCCN)c1,COc1c[c]cc(OCCN)c1 + [H],112.4
trifluoromethyl,COc1cccc(OCC(F)(F)F)c1,COc1c[c]cc(OCC(F)(F)F)c1 + [H],112.8
carboxy,COc1cccc(OCC(=O)O)c1,COc1c[c]cc(OCC(=O)O)c1 + [H],112.6
benzyl,COc1cccc(OCCc2ccccc2)c1,COc1c[c]cc(OCCc2ccccc2)c1 + [H],112.4
phenyl,COc1cccc(OCc2ccccc2)c1,COc1c[c]cc(OCc2ccccc2)c1 + [H],112.4
tert-butyl,COc1cccc(OCC(C)(C)C)c1,COc1c[c]cc(OCC(C)(C)C)c1 + [H],112.4
H,COc1cccc(OC)c1,COc1c[c]cc(OC)c1 + [H],112.4

substituent,molecule,product,bond dissociation enthalpy (kcal/mol)
methylthio,CSc1cnc(C)cn1,CSc1[c]nc(C)cn1 + [H],106.6
methylsulfonyl,Cc1cnc(S(C)(=O)=O)cn1,Cc1cnc(S(C)(=O)=O)[c]n1 + [H],109.7
dimethylamino,Cc1cnc(N(C)C)cn1,Cc1cnc(N(C)C)[c]n1 + [H],103.5
cyclopropyl,Cc1cnc(C2CC2)cn1,Cc1cnc(C2CC2)[c]n1 + [H],106.5
carboxy,Cc1cnc(C(=O)O)cn1,Cc1cnc(C(=O)O)[c]n1 + [H],109.6
benzyl,Cc1cnc(Cc2ccccc2)cn1,Cc1cnc(Cc2ccccc2)[c]n1 + [H],106.6
aminomethyl,Cc1cnc(CN)cn1,Cc1cnc(CN)[c]n1 + [H],106.6